Proton affinities, calculated (gas phase, 298.15 K, ±1.9 kJ/mol):

**C#CCNCC(C)=O**

ion formed,atom,proton affinity (kJ/mol)
C#CC[NH2+]CC(C)=O,N,929

**CC1(C=NO)CCC1S**

ion formed,atom,proton affinity (kJ/mol)
CC1(C=[NH+]O)CCC1S,N,881
CC1(C=NO)CCC1[SH2+],S,819
CC1(C=N[OH2+])CCC1S,O,811

**C=COCCF**

ion formed,atom,proton affinity (kJ/mol)
C=C[OH+]CCF,O,769

**CCCOP(=O)(O)O**

ion formed,atom,proton affinity (kJ/mol)
CCCOP(O)(O)=[OH+],O,865
CCC[OH+]P(=O)(O)O,O,756
CCCOP(=O)(O)[OH2+],O,719

**SCC1CC1**

ion formed,atom,proton affinity (kJ/mol)
[SH2+]CC1CC1,S,804

**NCS(=O)(=O)NCS**

ion formed,atom,proton affinity (kJ/mol)
[NH3+]CS(=O)(=O)NCS,N,886
NCS(=O)(=[OH+])NCS,O,820
NCS(=O)(=O)NC[SH2+],S,808

**O=C(C1CC1)C(F)(F)F**

ion formed,atom,proton affinity (kJ/mol)
[OH+]=C(C1CC1)C(F)(F)F,O,779